**Computed conformers (gas phase, atoms numbered as in the SMILES, hydrogens last, ±0.1 kcal/mol)**

**NCOCOCc1ccc(Cl)cc1**

conformer,shape,energy above the lowest (kcal/mol)
1,H14-N1-C2-O3 63°; N1-C2-O3-C4 -165°; C2-O3-C4-O5 71°; O3-C4-O5-C6 62°; C4-O5-C6-C7 -86°,0.00
2,H14-N1-C2-O3 63°; N1-C2-O3-C4 174°; C2-O3-C4-O5 67°; O3-C4-O5-C6 64°; C4-O5-C6-C7 67°,0.44
3,H14-N1-C2-O3 60°; N1-C2-O3-C4 85°; C2-O3-C4-O5 -69°; O3-C4-O5-C6 -67°; C4-O5-C6-C7 -179°,0.50
4,H14-N1-C2-O3 -60°; N1-C2-O3-C4 -81°; C2-O3-C4-O5 77°; O3-C4-O5-C6 70°; C4-O5-C6-C7 -95°,0.64
5,H14-N1-C2-O3 58°; N1-C2-O3-C4 -177°; C2-O3-C4-O5 -68°; O3-C4-O5-C6 -66°; C4-O5-C6-C7 180°,1.29

**NS(=O)(=O)[C@@H]1C[C@H]1S(=O)(=O)[C@@H]1Cc2[nH]ccc2CN1**

conformer,shape,energy above the lowest (kcal/mol)
1,H20-N1-S2-O3 128°; N1-S2-C5-C6 34°; C6-C7-S8-O9 -100°; C7-S8-C11-C12 -173°,0.00
2,H20-N1-S2-O3 -134°; N1-S2-C5-C6 -84°; C6-C7-S8-O9 28°; C7-S8-C11-C12 51°,0.71
3,H20-N1-S2-O3 -48°; N1-S2-C5-C6 -93°; C6-C7-S8-O9 -99°; C7-S8-C11-C12 75°; hydrogen bond N19-H···O4 2.25 Å,0.99
4,H20-N1-S2-O3 -1°; N1-S2-C5-C6 -85°; C6-C7-S8-O9 29°; C7-S8-C11-C12 -168°,1.04

**NS(=O)(=O)[C@@H]1C[C@H]1S(=O)(=O)[C@H]1Cc2[nH]ccc2CN1**

conformer,shape,energy above the lowest (kcal/mol)
1,H20-N1-S2-O3 -3°; N1-S2-C5-C6 -89°; C6-C7-S8-O9 -107°; C7-S8-C11-C12 160°,0.00
2,H20-N1-S2-O3 127°; N1-S2-C5-C6 -86°; C6-C7-S8-O9 30°; C7-S8-C11-C12 173°,0.66
3,H20-N1-S2-O3 175°; N1-S2-C5-C6 -85°; C6-C7-S8-O9 30°; C7-S8-C11-C12 173°,1.42
4,H20-N1-S2-O3 9°; N1-S2-C5-C6 29°; C6-C7-S8-O9 -92°; C7-S8-C11-C12 176°; hydrogen bond N19-H···O3 2.23 Å,1.84